# Enthalpies of isomers, calculated (gas phase, 298.15 K)

## C7H14N2O2SSi (±0.6 kcal/mol)

isomer,enthalpy above the lowest of these (kcal/mol)
CSc1[nH]c(O)nc1O[Si](C)(C)C,0.0
C[Si](C)(C)c1cc(S(C)(=O)=O)[nH]n1,48.7

## C11H15N3O2 (±0.3 kcal/mol)

isomer,enthalpy above the lowest of these (kcal/mol)
CC(=O)O/N=C/c1ccnnc1CC(C)C,0.0
CC(=O)O/N=C\c1ccnnc1CC(C)C,2.4

## C7H17NO2Si (±0.5 kcal/mol)

isomer,enthalpy above the lowest of these (kcal/mol)
CC(=O)N[C@H](O)C[Si](C)(C)C,0.0
CC(=O)NC[C@H](O)[Si](C)(C)C,10.2
CC(=O)C[C@](N)(O)[Si](C)(C)C,15.9
C[Si](C)(C)[C@H](O)C(=O)CCN,21.0
C[Si](C)(C)[C@](N)(O)C[C@H]1CO1,46.6

## C16H17BrO (±0.8 kcal/mol)

isomer,enthalpy above the lowest of these (kcal/mol)
Cc1ccc(CC[C@H](Br)Oc2ccccc2)cc1,0.0
COc1ccc([C@H](Br)Cc2ccc(C)cc2)cc1,2.9
COc1ccc(C[C@H](Br)c2ccc(C)cc2)cc1,3.1
COc1ccc([C@H](Br)CCc2ccccc2)cc1,4.8